**Vibrations, computed (gas phase, harmonic)**

CS(=O)(=O)CC(=O)[C@H](O)Cl, C4H7ClO4S

Frequencies (harmonic, cm-1): 42, 65, 79, 139, 164, 192, 249, 268, 295, 343, 379, 430, 454, 484, 498, 578, 672, 702, 756, 817, 858, 928, 980, 991, 1082, 1142, 1188, 1213, 1237, 1285, 1340, 1360, 1388, 1448, 1460, 1464, 1472, 1773, 3064, 3088, 3152, 3162, 3171, 3181, 3718
Zero-point energy: 3.270 eV
Entropy at 298.15 K (vibrations below 60 cm^-1 counted as 60): 439.1 J/(mol K)
Rotational constants (GHz): 1.838, 0.586, 0.538

CS(=O)(=O)CC(=O)[C@H](O)c1cccs1, C8H10O4S2

Frequencies (harmonic, cm-1): 25, 37, 67, 78, 113, 154, 194, 202, 216, 242, 273, 334, 359, 393, 448, 473, 484, 507, 541, 579, 606, 653, 665, 687, 715, 755, 770, 811, 842, 853, 876, 919, 923, 986, 994, 1062, 1096, 1099, 1126, 1179, 1184, 1210, 1237, 1274, 1296, 1324, 1359, 1370, 1392, 1426, 1436, 1458, 1466, 1480, 1576, 1769, 3043, 3064, 3085, 3160, 3172, 3182, 3213, 3227, 3254, 3699
Zero-point energy: 4.816 eV
Entropy at 298.15 K (vibrations below 60 cm^-1 counted as 60): 495.8 J/(mol K)
Rotational constants (GHz): 1.304, 0.309, 0.288

C[S@](=O)[C@H](O)C(=O)CC(F)(F)F, C5H7F3O3S

Frequencies (harmonic, cm-1): 23, 51, 55, 104, 128, 160, 212, 226, 256, 284, 325, 341, 351, 373, 442, 522, 532, 543, 565, 658, 693, 716, 807, 856, 874, 955, 965, 978, 1074, 1106, 1136, 1180, 1206, 1231, 1281, 1300, 1328, 1337, 1382, 1438, 1460, 1470, 1476, 1766, 3048, 3071, 3078, 3154, 3157, 3169, 3680
Zero-point energy: 3.504 eV
Entropy at 298.15 K (vibrations below 60 cm^-1 counted as 60): 471.6 J/(mol K)
Rotational constants (GHz): 1.341, 0.505, 0.443

C[S@](=O)[C@@H](O)C(=O)CC(F)(F)F, C5H7F3O3S

Frequencies (harmonic, cm-1): 32, 51, 83, 120, 136, 164, 197, 222, 256, 302, 317, 347, 359, 377, 400, 523, 536, 546, 570, 650, 670, 737, 773, 861, 916, 930, 946, 986, 1059, 1108, 1130, 1168, 1203, 1229, 1288, 1308, 1327, 1338, 1416, 1447, 1453, 1467, 1477, 1763, 3035, 3050, 3068, 3104, 3158, 3162, 3665
Zero-point energy: 3.498 eV
Entropy at 298.15 K (vibrations below 60 cm^-1 counted as 60): 467.6 J/(mol K)
Rotational constants (GHz): 1.353, 0.522, 0.454